**Computed enthalpies of isomers (gas phase, 298.15 K)**

C5H9N3S (±0.4 kcal/mol)

isomer,enthalpy above the lowest of these (kcal/mol)
CSc1[nH]cnc1CN,0.0
CS[C@@H](C)c1cn[nH]n1,16.0

C10H18N4O2 (±0.3 kcal/mol)

isomer,enthalpy above the lowest of these (kcal/mol)
CC[C@@H](O)[C@H](NN)[C@]1(C)CNc2oncc21,0.0
CC[C@@H](O)[C@H](NN)[C@@]1(C)CNc2oncc21,0.3
CC[C@@H](O)[C@@H](NN)[C@]1(C)CNc2oncc21,1.5
CC[C@@H](O)[C@@H](NN)[C@@]1(C)CNc2oncc21,1.8

C8H9ClN2O (±0.5 kcal/mol)

isomer,enthalpy above the lowest of these (kcal/mol)
NC(=O)c1cccc(NCCl)c1,0.0
Nc1cccc(NC(=O)CCl)c1,0.9
Nc1cccc(C(=O)NCCl)c1,0.9
NC(=O)CNc1cccc(Cl)c1,2.4
NCC(=O)Nc1cccc(Cl)c1,4.0
NCNC(=O)c1cccc(Cl)c1,4.2

C10H11NO (±0.2 kcal/mol)

isomer,enthalpy above the lowest of these (kcal/mol)
Nc1ccc([C@@H]2C[C@H]2C=O)cc1,0.0
Nc1ccc([C@@H]2C[C@@H]2C=O)cc1,0.8

C7H10O2 (±0.4 kcal/mol)

isomer,enthalpy above the lowest of these (kcal/mol)
C=C[C@@H]1C[C@H](C=O)CO1,0.0
C1=C[C@@H](C2CC2)OOC1,66.7

C12H21NO5S2 (±0.3 kcal/mol)

isomer,enthalpy above the lowest of these (kcal/mol)
COC(=O)[C@@H]1CC[C@@H]2[C@H](C1)C[C@H](OC)S[C@H]2S(N)(=O)=O,0.0
COC(=O)[C@@H]1CC[C@@H]2[C@@H](C1)C[C@@H](OC)S[C@@H]2S(N)(=O)=O,1.3
COC(=O)[C@@H]1CC[C@@H]2[C@@H](C1)C[C@@H](OC)S[C@H]2S(N)(=O)=O,3.4
COC(=O)[C@@H]1CC[C@H]2[C@@H](C1)C[C@@H](OC)S[C@H]2S(N)(=O)=O,4.7